Isomers (computed, isolated molecules, 298.15 K):

**C14H15N (±3 kJ/mol)**

isomer,relative enthalpy (kJ/mol)
Cc1ccc(C2=CCC[C@@H]2CC#N)cc1,0.0
C=C[C@@H]1CC[C@H](c2ccc(C#N)cc2)C1,34.4
Nc1ccc(C2=C[C@@H]3C=CC[C@H]2C3)cc1,39.7
Cc1ccc(/C=C/[C@@H]2C[C@@H]2CC#N)cc1,101.0
C=CC[C@@H]1CC[C@H]1c1ccc(C#N)cc1,105.3
CC#C/C(=C/c1ccc(N)cc1)C1CC1,222.1

**C13H20N4O (±3 kJ/mol)**

isomer,relative enthalpy (kJ/mol)
O=C(Nc1cnc[nH]1)[C@@]12CCCC[C@@H]1CCNC2,0.0
O=CN1CCC[C@@H]2[C@H](Cc3ncn[nH]3)CCC[C@@H]21,21.7
CC(C)(CNC(=O)c1ncncn1)C1CCCC1,24.1
C[C@@H](c1nccnc1O)[C@H]1C[C@@H]2[C@H](C1)NC[C@@H]2N,65.9
O=C(Cc1cn[nH]n1)[C@@H]1C[C@@H]2CCCC[C@H]2CN1,114.0
O[C@@H](c1nccnn1)[C@@]12CCCC[C@@H]1NCCC2,170.7
CN(C)[C@@H]1CCCC[C@]1(O)/N=C/c1ccnnc1,215.9
NN[C@@H]1C[C@@H]2CC[C@@H](Oc3ccccn3)CN[C@@H]21,254.4

**C8H12OS (±0.8 kJ/mol)**

isomer,relative enthalpy (kJ/mol)
C=CC/C=C/C=C/[S@@](C)=O,0.0
C=CC/C=C\C=C\[S@@](C)=O,4.5
C=CC/C=C/C=C\[S@@](C)=O,10.6
C=CC/C=C\C=C/[S@@](C)=O,16.7

**C10H7N3O (±3 kJ/mol)**

isomer,relative enthalpy (kJ/mol)
N#CCNC(=O)c1cccc(C#N)c1,0.0
N#CC(C#N)NC(=O)c1ccccc1,40.6
N#Cc1ccc(CC(=O)C=[N+]=[N-])cc1,139.1
N#CC/C(=N\O)c1ccc(C#N)cc1,170.0